**Bonds broken and formed, calculated (isolated molecules, 298.15 K, bond dissociation enthalpies in kJ/mol, from a machine-learned potential, ±2 kJ/mol)**

CCC(Cl)CC + water (O) → ethanol (CCO) + CCCCl; broken C-C in CCC(Cl)CC 368.8, O-H in water (O) 496.4; formed C-O in ethanol (CCO) 392.7, C-H in CCCCl 408.9; ΔH 865.2 - 801.6 = 63.6 kJ/mol

CC(=O)CC(C)(C)C=O + hydrogen sulfide (S) → CC(=O)S + CC(C)(C)C=O; broken C-C in CC(=O)CC(C)(C)C=O 349.4, S-H in hydrogen sulfide (S) 380.5; formed C-S in CC(=O)S 310.1, C-H in CC(C)(C)C=O 425.0; ΔH 729.9 - 735.1 = -5.2 kJ/mol

CP(C)CCC=O + bromine (BrBr) → hydrogen bromide (Br) + CP(C)C(Br)CC=O; broken H-C in CP(C)CCC=O 400.3, Br-Br in bromine (BrBr) 192.5; formed H-Br in hydrogen bromide (Br) 364.7, C-Br in CP(C)C(Br)CC=O 277.5; ΔH 592.8 - 642.2 = -49.4 kJ/mol